## Reaction enthalpies from bond strengths, calculated (gas phase, 298.15 K, bond dissociation enthalpies in kcal/mol, machine-learned potential, ±0.5 kcal/mol)

CSCC(=O)NCC(=O)O + C (methane) -> CSC(C)C(=O)NCC(=O)O + [H][H] (hydrogen): ΔH 11.3 kcal/mol
  broken: C-H in CSCC(=O)NCC(=O)O 89.7, C-H in C (methane) 104.7
  formed: C-C in CSC(C)C(=O)NCC(=O)O 79.0, H-H in [H][H] (hydrogen) 104.1

CSCC(=O)NCC(C)(C)C + O (water) -> CO (methanol) + CSCC(=O)NCC(C)C: ΔH 17.7 kcal/mol
  broken: C-C in CSCC(=O)NCC(C)(C)C 88.7, O-H in O (water) 118.6
  formed: C-O in CO (methanol) 91.8, C-H in CSCC(=O)NCC(C)C 97.8

CSCC(=O)NCC(N)=O + OO (hydrogen peroxide) -> NC(=O)CO + CSCC(=O)NO: ΔH -17.4 kcal/mol
  broken: C-N in CSCC(=O)NCC(N)=O 95.7, O-O in OO (hydrogen peroxide) 50.1
  formed: C-O in NC(=O)CO 92.2, N-O in CSCC(=O)NO 71.0